## Geometry, computed (isolated molecules, Å, at the energy minimum)

### COc1ccc([C@H]2N[C@@H]2[SiH3])cc1, C9H13NOSi

25
COc1ccc([C@H]2N[C@@H]2[SiH3])cc1 C9H13NOSi
H -3.06 -0.00 -4.63
C -1.18 -1.76 -1.13
H 0.01 1.68 0.14
H -3.13 1.03 -3.19
H 2.28 0.90 0.95
H 2.17 2.66 3.50
H 2.27 -1.38 0.99
C -1.47 -0.60 -1.87
C -1.04 0.64 -1.41
H -1.61 0.88 -4.11
H -1.52 -2.71 -1.51
O -2.17 -0.80 -3.02
H 1.88 0.53 4.60
H -0.26 -2.56 0.62
C 1.99 0.45 1.89
H 4.01 1.12 3.62
C 0.73 -0.35 1.81
C -0.47 -1.66 0.05
Si 2.54 1.23 3.48
N 2.01 -1.05 1.92
H 0.13 -0.43 2.71
C -0.32 0.71 -0.22
H -1.25 1.54 -1.96
C -0.03 -0.42 0.53
C -2.50 0.35 -3.77

Rotational constants (GHz): 2.703, 0.322, 0.296

### COc1ccc([C@H]2N[C@@H]2c2ccc(Cl)cc2)cc1, C15H14ClNO

32
COc1ccc([C@H]2N[C@@H]2c2ccc(Cl)cc2)cc1 C15H14ClNO
H 2.08 -1.98 -2.13
C 2.31 0.07 -1.49
C -2.01 -0.75 2.56
H 0.64 1.33 -0.91
C -1.03 -1.04 1.62
C -1.06 -0.46 0.35
O -3.96 0.33 3.22
C -3.05 0.12 2.24
H -5.67 1.21 3.80
H -5.61 0.83 2.07
H 5.30 1.69 -1.38
C 0.87 0.31 -1.20
Cl 6.70 -0.59 -2.31
H -2.15 0.84 -0.95
C 0.01 -0.76 -0.63
C 2.77 -1.16 -1.96
H -4.68 2.21 2.71
H 4.47 -2.32 -2.58
H 0.51 -1.71 -0.48
C 4.59 0.90 -1.54
C -5.04 1.20 2.92
C 5.02 -0.33 -2.00
C -2.10 0.41 0.04
C 4.12 -1.37 -2.22
H 2.89 2.05 -0.93
H -1.99 -1.20 3.55
C 3.23 1.09 -1.29
N -0.18 -0.31 -2.01
H 0.23 -0.97 -2.65
H -3.89 1.38 0.71
C -3.09 0.71 0.98
H -0.23 -1.72 1.88

Rotational constants (GHz): 1.483, 0.113, 0.112